Enthalpies of homolysis of c1ccc(-c2nccc(C3CCC3)n2)cc1, computed (gas phase, 298.15 K, machine-learned potential, ±3 kJ/mol):

bond: radicals formed | enthalpy of homolysis (kJ/mol)
C-C: [c]1ccccc1 + [c]1nccc(C2CCC2)n1 | 491
C-C: [c]1ccnc(-c2ccccc2)n1 + [CH]1CCC1 | 422
C-H: [c]1ccc(-c2nccc(C3CCC3)n2)cc1 + [H] | 472
C-H: [c]1cccc(-c2nccc(C3CCC3)n2)c1 + [H] | 471
C-H: [c]1ccccc1-c1nccc(C2CCC2)n1 + [H] | 476
C-H: [c]1cc(C2CCC2)nc(-c2ccccc2)n1 + [H] | 444
C-H: [c]1cnc(-c2ccccc2)nc1C1CCC1 + [H] | 479
C-H: c1ccc(-c2nccc([C]3CCC3)n2)cc1 + [H] | 369
C-H: [CH]1CCC1c1ccnc(-c2ccccc2)n1 + [H] | 423
C-H: [CH]1CC(c2ccnc(-c3ccccc3)n2)C1 + [H] | 419